# Calculated reaction energies (gas phase, 298.15 K, ±0.02 eV)

reaction,ΔH (eV)
N#CC1CCC1=O + hydrogen ([H][H]) -> N#CC1CCC1O,-0.770
N#CC1CCC1=O + hydrogen cyanide (C#N) -> N#CC1CCC1(O)C#N,-0.511
N#CCC1CCC1=O + water (O) -> NC(=O)CC1CCC1=O,-0.859
N#CCC1CCC1=O + methanol (CO) -> COC1(O)CCC1CC#N,-0.488
N#Cc1ccc(C2CCC2=O)cc1 + water (O) -> N#Cc1ccc(C2CCC2(O)O)cc1,-0.280
N#Cc1ccc(C2CCC2=O)cc1 + hydrogen cyanide (C#N) -> N#Cc1ccc(C2CCC2(O)C#N)cc1,-0.468
NC(=O)C1CCC1=O + hydrogen ([H][H]) -> NC(=O)C1CCC1O,-0.608
NC(=O)C1CCC1=O + methane (C) -> CC1CCC1=O + formamide (NC=O),0.429
NC1CCC1=O + water (O) -> NC1CCC1(O)O,-0.346
NC1CCC1=O + chlorine (ClCl) -> NC1CC(Cl)C1=O + hydrogen chloride (Cl),-1.192
O=C(O)CC1CCC1=O -> CC1CCC1=O + carbon dioxide (O=C=O),-0.273
O=C(O)CC1CCC1=O + water (O) -> O=C(O)CC1CCC1(O)O,-0.367